Computed reaction thermochemistry (gas phase, 298.15 K, ±0.5 kcal/mol)

reaction	ΔH (kcal/mol)	ΔG (kcal/mol)	log10 K
C=COCCO + C (methane) ⇌ C=COC (methyl vinyl ether) + CCO (ethanol)	6.0	4.0	-2.9
C=COCCO + O (water) ⇌ CC(O)OCCO	-16.6	-5.7	4.2
C=COCCO + Cl (hydrogen chloride) ⇌ OCCOCCCl	-10.0	-0.2	0.2
C=COCCO + Cl (hydrogen chloride) ⇌ CC(Cl)OCCO	-17.5	-7.1	5.2
C=COCCc1ccccc1 + O (water) ⇌ OCCOCCc1ccccc1	-5.7	5.2	-3.8
C=COCCc1ccccc1 + BrBr (bromine) ⇌ BrCC(Br)OCCc1ccccc1	-28.5	-16.5	12.1
C=COCCc1ccccc1 + Br (hydrogen bromide) ⇌ BrCCOCCc1ccccc1	-12.2	-2.0	1.5
C=COCCc1ccccc1 + C=CC=C (1,3-butadiene) ⇌ C1=CCC(OCCc2ccccc2)CC1	-37.1	-21.7	15.9
C=COCN + BrBr (bromine) ⇌ NCOC(Br)CBr	-28.3	-17.8	13.1
C=COCN + Br (hydrogen bromide) ⇌ CC(Br)OCN	-19.1	-8.9	6.6
C=COCN + C=CC=C (1,3-butadiene) ⇌ NCOC1CC=CCC1	-36.8	-22.8	16.7
C=COCN + Cl (hydrogen chloride) ⇌ CC(Cl)OCN	-17.4	-7.3	5.3